Bond dissociation enthalpies of CSC(=O)CC1CO1 (computed, isolated molecules, 298.15 K, ±0.5 kcal/mol):

| bond | radicals formed | bond dissociation enthalpy (kcal/mol) |
| --- | --- | --- |
| C-S | C[S] + O=[C]CC1CO1 | 75.4 |
| C-S | [CH3] + O=C([S])CC1CO1 | 78.0 |
| C-C | CS[C]=O + [CH2]C1CO1 | 79.8 |
| C-C | [CH2]C(=O)SC + [CH]1CO1 | 90.3 |
| C-H | CSC(=O)[CH]C1CO1 + [H] | 91.3 |
| C-H | [CH2]SC(=O)CC1CO1 + [H] | 95.7 |
| C-H | CSC(=O)C[C]1CO1 + [H] | 102.3 |
| C-H | CSC(=O)CC1[CH]O1 + [H] | 104.0 |